Computed conformers (gas phase, atoms numbered as in the SMILES, hydrogens last, ±0.004 eV)

CC(=O)C[C@H]1CC[C@H](CC(C)=O)CC1

conformer: shape | energy above the lowest (eV)
1: C1-C2-C4-C5 80°; C2-C4-C5-C6 62°; C7-C8-C9-C10 57°; C8-C9-C10-C11 62°; C4 on C5 equatorial; C9 on C8 equatorial | 0.000
2: C1-C2-C4-C5 -175°; C2-C4-C5-C6 -65°; C7-C8-C9-C10 57°; C8-C9-C10-C11 61°; C4 on C5 equatorial; C9 on C8 equatorial | 0.014
3: C1-C2-C4-C5 58°; C2-C4-C5-C6 59°; C7-C8-C9-C10 -56°; C8-C9-C10-C11 107°; C4 on C5 equatorial; C9 on C8 equatorial | 0.030
4: C1-C2-C4-C5 -79°; C2-C4-C5-C6 -54°; C7-C8-C9-C10 168°; C8-C9-C10-C11 165°; C4 on C5 equatorial; C9 on C8 equatorial | 0.048

CC(=O)C[C@H]1CC[C@@H](CCl)CC1

1: C1-C2-C4-C5 170°; C2-C4-C5-C6 168°; C7-C8-C9-Cl10 -63°; C4 on C5 equatorial; C9 on C8 axial | 0.000
2: C1-C2-C4-C5 -171°; C2-C4-C5-C6 70°; C7-C8-C9-Cl10 64°; C4 on C5 axial; C9 on C8 equatorial | 0.004
3: C1-C2-C4-C5 -168°; C2-C4-C5-C6 69°; C7-C8-C9-Cl10 -63°; C4 on C5 equatorial; C9 on C8 axial | 0.005
4: C1-C2-C4-C5 -171°; C2-C4-C5-C6 71°; C7-C8-C9-Cl10 -64°; C4 on C5 axial; C9 on C8 equatorial | 0.013
5: C1-C2-C4-C5 -71°; C2-C4-C5-C6 -177°; C7-C8-C9-Cl10 -63°; C4 on C5 axial; C9 on C8 equatorial | 0.024

CC(=O)C[C@H]1CC[C@H](CCl)CC1

1: C1-C2-C4-C5 -170°; C2-C4-C5-C6 69°; C7-C8-C9-Cl10 173°; C4 on C5 equatorial; C9 on C8 equatorial | 0.000
2: C1-C2-C4-C5 -167°; C2-C4-C5-C6 69°; C7-C8-C9-Cl10 64°; C4 on C5 equatorial; C9 on C8 equatorial | 0.005
3: C1-C2-C4-C5 169°; C2-C4-C5-C6 169°; C7-C8-C9-Cl10 -63°; C4 on C5 equatorial; C9 on C8 equatorial | 0.023
4: C1-C2-C4-C5 -63°; C2-C4-C5-C6 -180°; C7-C8-C9-Cl10 173°; C4 on C5 equatorial; C9 on C8 equatorial | 0.044

CC(=O)C[C@H]1CC[C@@H](N)CC1

1: C1-C2-C4-C5 60°; C2-C4-C5-C6 58°; C7-C8-N9-H23 -178°; C4 on C5 equatorial; N9 on C8 axial | 0.000
2: C1-C2-C4-C5 170°; C2-C4-C5-C6 168°; C7-C8-N9-H23 66°; C4 on C5 equatorial; N9 on C8 axial | 0.005
3: C1-C2-C4-C5 67°; C2-C4-C5-C6 54°; C7-C8-N9-H23 61°; C4 on C5 axial; N9 on C8 equatorial | 0.035
4: C1-C2-C4-C5 -177°; C2-C4-C5-C6 -65°; C7-C8-N9-H23 -57°; C4 on C5 equatorial; N9 on C8 axial | 0.037
5: C1-C2-C4-C5 99°; C2-C4-C5-C6 -61°; C7-C8-N9-H23 178°; C4 on C5 equatorial; N9 on C8 axial | 0.058